Computed enthalpies of isomers of C14H11NO3 (gas phase, 298.15 K, machine-learned potential, ±1.2 kJ/mol)

| isomer | relative enthalpy (kJ/mol) |
| --- | --- |
| C=C/C=C(/OC(C)=O)C(=O)c1ccc(C#N)cc1 | 9 |
| C=C/C=C(\OC(C)=O)C(=O)c1ccc(C#N)cc1 | 0 |